Proton affinities (computed, gas phase, 298.15 K, from a machine-learned potential, ±1.9 kJ/mol):

OCc1cc(Br)[nH]n1:

ion formed: atom | proton affinity (kJ/mol)
OCc1cc(Br)[nH][nH+]1: N | 908

OCc1cc(Br)n[nH]1:

OCc1cc(Br)[nH+][nH]1: N | 904
[OH2+]Cc1cc(Br)n[nH]1: O | 751